**Interaction energies, calculated (isolated molecules, molecules kept rigid in the shapes that they have in contact, zero with the same shapes far apart, ±0.1 kcal/mol)**

**O=CC#[N+][O-] and C1CO1, C···O**

| distance (Å) | energy (kcal/mol) |
| --- | --- |
| 2.26 | -2.6 |
| 2.46 | -5.4 |
| 2.66 | -6.0 |
| 2.86 | -5.6 |
| 3.06 | -4.9 |
| 3.36 | -3.8 |
| 3.66 | -2.8 |
| 4.16 | -1.7 |
| 4.66 | -1.1 |
| 5.66 | -0.5 |
| 6.66 | -0.3 |
| 8.66 | -0.1 |

**[Br-] and C1CO1, Br···C**

| distance (Å) | energy (kcal/mol) |
| --- | --- |
| 3.30 | -6.0 |
| 3.50 | -7.5 |
| 3.70 | -7.9 |
| 3.90 | -7.6 |
| 4.10 | -7.1 |
| 4.40 | -6.2 |
| 4.70 | -5.4 |
| 5.20 | -4.1 |
| 5.70 | -3.3 |
| 6.70 | -2.1 |
| 7.70 | -1.5 |
| 9.70 | -0.9 |

**C[NH3+] and NC(N)=O, H···O**

| distance (Å) | energy (kcal/mol) |
| --- | --- |
| 1.17 | -17.5 |
| 1.37 | -30.6 |
| 1.57 | -33.4 |
| 1.77 | -31.9 |
| 1.97 | -29.0 |
| 2.27 | -24.2 |
| 2.57 | -20.1 |
| 3.07 | -15.2 |
| 3.57 | -11.8 |
| 4.57 | -7.9 |
| 5.57 | -5.6 |
| 7.57 | -3.3 |

**O=c1cc[nH]c(=O)[nH]1 and C=CC=O, H···O**

| distance (Å) | energy (kcal/mol) |
| --- | --- |
| 1.46 | -4.2 |
| 1.66 | -10.1 |
| 1.86 | -11.4 |
| 2.06 | -10.7 |
| 2.26 | -9.4 |
| 2.56 | -7.3 |
| 2.86 | -5.6 |
| 3.36 | -3.6 |
| 3.86 | -2.4 |
| 4.86 | -1.3 |
| 5.86 | -0.7 |
| 7.86 | -0.3 |